Geometry of COC(=O)[C@@H](Br)CN, C4H8BrNO2 (calculated, gas phase, Å, at the energy minimum)

Rotational constants (GHz): 1.563, 1.077, 0.701

16
COC(=O)[C@@H](Br)CN C4H8BrNO2
H 0.119 1.834 -2.248
C 0.534 0.185 -0.979
H 1.548 0.506 -0.762
Br 0.674 -1.092 -2.446
C -0.036 -0.558 0.206
C 0.406 -2.076 1.914
H -0.377 -2.753 1.583
H 0.012 -1.420 2.685
H 1.264 -2.627 2.279
H -1.114 1.985 0.381
N -0.409 2.285 -0.279
H -1.317 0.959 -1.709
O 0.890 -1.303 0.808
C -0.346 1.347 -1.393
H -0.663 3.206 -0.602
O -1.185 -0.479 0.563